## Electron affinities of radicals (calculated, gas phase, 298.15 K, ±1.9 kJ/mol)

radical: anion | electron affinity (kJ/mol)
[O]C=CC=O: O=CC=C[O-] | 300.2
[O]S(=O)(=O)OC=CC=O: O=CC=COS(=O)(=O)[O-] | 544.8
[O]P(=O)(O)C=CC=O: O=CC=CP(=O)([O-])O | 456.6